Conformers, calculated (gas phase, atoms numbered as in the SMILES, hydrogens last, from a machine-learned potential, ±0.004 eV):

CC[C@H]1OCC[C@H]2[C@H]3CCC[C@H]3CC[C@@H]21

{"conformer": "1", "shape": "C1-C2-C3-O4 57°; C2 on C3 equatorial; C8 on C7 equatorial; C14 on C15 equatorial; C6 on C7 equatorial; C9 on C8 axial; C11 on C12 equatorial; C3 on C15 equatorial", "relative_energy_ev": 0.000}
{"conformer": "2", "shape": "C1-C2-C3-O4 -68°; C2 on C3 equatorial; C8 on C7 equatorial; C14 on C15 equatorial; C6 on C7 equatorial; C9 on C8 axial; C11 on C12 equatorial; C3 on C15 equatorial", "relative_energy_ev": 0.006}
{"conformer": "3", "shape": "C1-C2-C3-O4 139°; C2 on C3 equatorial; C8 on C7 equatorial; C14 on C15 equatorial; C6 on C7 equatorial; C9 on C8 axial; C11 on C12 equatorial; C3 on C15 equatorial", "relative_energy_ev": 0.083}
{"conformer": "4", "shape": "C1-C2-C3-O4 60°", "relative_energy_ev": 0.139}
{"conformer": "5", "shape": "C1-C2-C3-O4 -64°", "relative_energy_ev": 0.159}

CC[C@H]1OCC[C@H]2[C@H]3CCC[C@@H]3CC[C@H]21

{"conformer": "1", "shape": "C1-C2-C3-O4 65°; C2 on C3 equatorial; C8 on C7 equatorial; C14 on C15 axial; C6 on C7 axial; C9 on C8 equatorial; C11 on C12 equatorial; C3 on C15 equatorial", "relative_energy_ev": 0.000}
{"conformer": "2", "shape": "C1-C2-C3-O4 179°; C2 on C3 equatorial; C8 on C7 equatorial; C14 on C15 axial; C6 on C7 axial; C9 on C8 equatorial; C11 on C12 equatorial; C3 on C15 equatorial", "relative_energy_ev": 0.007}
{"conformer": "3", "shape": "C1-C2-C3-O4 -35°; C2 on C3 equatorial; C8 on C7 equatorial; C14 on C15 axial; C6 on C7 axial; C9 on C8 equatorial; C11 on C12 equatorial; C3 on C15 equatorial", "relative_energy_ev": 0.126}

CC[C@H]1OCC[C@H]2CC[C@@]21F

{"conformer": "1", "shape": "C1-C2-C3-O4 177°; C2 on C3 equatorial; C8 on C7 equatorial; C9 on C10 equatorial; F11 on C10 axial", "relative_energy_ev": 0.000}
{"conformer": "2", "shape": "C1-C2-C3-O4 64°; C2 on C3 equatorial; C8 on C7 equatorial; C9 on C10 equatorial; F11 on C10 axial", "relative_energy_ev": 0.001}
{"conformer": "3", "shape": "C1-C2-C3-O4 -54°; C2 on C3 equatorial; C8 on C7 equatorial; C9 on C10 equatorial; F11 on C10 axial", "relative_energy_ev": 0.075}
{"conformer": "4", "shape": "C1-C2-C3-O4 62°", "relative_energy_ev": 0.113}
{"conformer": "5", "shape": "C1-C2-C3-O4 -49°", "relative_energy_ev": 0.209}

CC[C@H]1OCC[C@@H]2CC[C@]21F

{"conformer": "1", "shape": "C1-C2-C3-O4 60°", "relative_energy_ev": 0.000}
{"conformer": "2", "shape": "C1-C2-C3-O4 166°", "relative_energy_ev": 0.005}
{"conformer": "3", "shape": "C1-C2-C3-O4 156°; C2 on C3 axial; C8 on C7 equatorial; C9 on C10 equatorial; F11 on C10 axial", "relative_energy_ev": 0.054}
{"conformer": "4", "shape": "C1-C2-C3-O4 -54°", "relative_energy_ev": 0.065}
{"conformer": "5", "shape": "C1-C2-C3-O4 -67°; C2 on C3 axial; C8 on C7 equatorial; C9 on C10 equatorial; F11 on C10 axial", "relative_energy_ev": 0.194}